Bonds broken and formed (calculated, isolated molecules, 298.15 K, bond dissociation enthalpies in kJ/mol, from a machine-learned potential, ±2 kJ/mol):

C=CCCCCCC=C + hydrogen, [H][H] → C=CCCCC + propene, C=CC; broken C-C in C=CCCCCCC=C 311, H-H in hydrogen, [H][H] 435; formed C-H in C=CCCCC 424, C-H in propene, C=CC 366; ΔH 746 - 790 = -44 kJ/mol